Reaction energies, computed (gas phase, 298.15 K, from a machine-learned potential, ±0.7 kcal/mol)

{"reaction": "CC(C)C(=O)CC(=O)c1ccc(Cl)cc1 + CN → CN=C(CC(=O)C(C)C)c1ccc(Cl)cc1 + O", "delta_h_kcal_per_mol": -0.2, "delta_g_kcal_per_mol": 1.2}
{"reaction": "CC(C)C(=O)CC(=O)c1ccc(Cl)cc1 + C#N → CC(C)C(=O)CC(O)(C#N)c1ccc(Cl)cc1", "delta_h_kcal_per_mol": -10.1, "delta_g_kcal_per_mol": 1.7}
{"reaction": "CC(C)C(=O)CC(=O)c1ccc(Cl)cc1 + CN → CN=C(CC(=O)c1ccc(Cl)cc1)C(C)C + O", "delta_h_kcal_per_mol": -0.1, "delta_g_kcal_per_mol": 2.0}
{"reaction": "CC(C)C(=O)CC(=O)c1ccc(Cl)cc1 + NO → CC(C)C(=O)CC(=NO)c1ccc(Cl)cc1 + O", "delta_h_kcal_per_mol": -8.3, "delta_g_kcal_per_mol": -6.5}
{"reaction": "CC(C)C(=O)CC=O + CN → CN=CCC(=O)C(C)C + O", "delta_h_kcal_per_mol": -5.6, "delta_g_kcal_per_mol": -4.1}
{"reaction": "CC(C)C(=O)CC=O + C → CC(C)C + O=CCC=O", "delta_h_kcal_per_mol": 10.5, "delta_g_kcal_per_mol": 8.8}
{"reaction": "CC(C)C(=O)CC=O + [H][H] → CC(C)C(=O)CCO", "delta_h_kcal_per_mol": -20.1, "delta_g_kcal_per_mol": -10.9}
{"reaction": "CC(C)C(=O)CC=O + NO → CC(C)C(CC=O)=NO + O", "delta_h_kcal_per_mol": -11.4, "delta_g_kcal_per_mol": -9.8}